Geometry, calculated (isolated molecules, Å, at the energy minimum):

C=C[C@@H](O/C=C/N)c1ccccc1, C11H13NO:

Rotational constants (GHz): 0.865, 0.675, 0.465

26
C=C[C@@H](O/C=C/N)c1ccccc1 C11H13NO
O 0.9413 1.0503 -1.3751
H 1.9310 -2.5233 -1.9670
C -2.7835 -0.6940 1.5322
H 1.6705 2.8502 -0.8162
C -0.5292 -0.4073 -0.0882
H -0.3376 -0.6743 -2.9013
C 1.6813 1.5816 0.8758
N 2.3494 2.4574 1.7619
C 1.1393 -2.1432 -2.5990
H -1.7850 -2.4141 2.3423
H 1.5571 -0.7003 -0.4803
H 0.9267 -2.6834 -3.5099
H -3.6545 -0.8006 2.1633
H -1.5128 1.3156 -0.8905
H 1.8460 2.5701 2.6294
C 1.4420 1.8764 -0.4048
H 2.5030 3.3687 1.3551
C -1.5838 0.4957 -0.1891
H -3.5192 1.0605 0.5391
C 0.4535 -1.0534 -2.2651
C -1.7329 -1.5998 1.6333
C 0.6799 -0.2924 -0.9951
H 0.2069 -2.1607 0.9033
C -0.6113 -1.4550 0.8249
C -2.7060 0.3528 0.6195
H 1.4278 0.6221 1.3012

C=C[C@@H](O/C=C\NC(C)=O)C(F)F, C8H11F2NO2:

Rotational constants (GHz): 1.538, 0.316, 0.276

24
C=C[C@@H](O/C=C\NC(C)=O)C(F)F C8H11F2NO2
H 1.6233 2.8713 1.0725
C 1.4557 1.7773 -2.7079
C -1.1572 0.5746 0.7247
H -1.7684 1.4481 0.8840
H 0.1557 -1.6264 0.4209
H 2.2920 1.5402 -3.3482
H 0.5946 -3.8248 0.0681
C -1.5914 -0.6658 0.9419
O 0.1522 0.7676 0.3398
C 1.5188 1.5932 -1.3926
C 0.3946 1.9161 -0.4644
F -0.2939 3.3607 1.2665
H 0.5658 2.1755 -3.1761
H -2.5889 -0.8706 1.2911
H -0.7001 -5.0120 0.3474
H 0.2465 -4.4048 1.7027
C 0.7529 3.0766 0.4501
H -0.5004 2.1928 -1.0269
H 2.4128 1.1920 -0.9295
N -0.7810 -1.7800 0.7493
F 0.9911 4.1819 -0.2945
O -2.3525 -3.2920 1.3597
C -1.2240 -3.0560 0.9761
C -0.1981 -4.1359 0.7455